# Effects of one substituent, computed (gas phase, 298.15 K, machine-learned potential, ±2 kJ/mol)

## Bond dissociation enthalpy

substituent: molecule; product; bond dissociation enthalpy (kJ/mol)
4-methoxyphenyl: COc1ccc(C(N)COC(C)=O)cc1; COc1ccc(C([NH])COC(C)=O)cc1 + [H]; 424
methyl: CC(=O)OCC(C)N; CC(=O)OCC(C)[NH] + [H]; 424
4-methylphenyl: CC(=O)OCC(N)c1ccc(C)cc1; CC(=O)OCC([NH])c1ccc(C)cc1 + [H]; 424
methoxymethyl: COCC(N)COC(C)=O; COCC([NH])COC(C)=O + [H]; 425
fluoromethyl: CC(=O)OCC(N)CF; CC(=O)OCC([NH])CF + [H]; 426

methoxycarbonyl: COC(=O)C=C=CCCC#N; [CH]=C=CC(=O)OC + [CH2]CC#N; 336
trifluoromethoxy: N#CCCC=C=COC(F)(F)F; [CH2]CC#N + [CH]=C=COC(F)(F)F; 336
ethyl: CCC=C=CCCC#N; [CH]=C=CCC + [CH2]CC#N; 338
H: C=C=CCCC#N; [CH]=C=C + [CH2]CC#N; 339
propargyl: C#CCC=C=CCCC#N; [CH]=C=CCC#C + [CH2]CC#N; 342

## Proton affinity

substituent: molecule; product; proton affinity (kJ/mol)
fluoro: O=C(NC(F)c1ccccc1)c1ccccc1; [OH+]=C(NC(F)c1ccccc1)c1ccccc1; 894
hydroxy: O=C(NC(O)c1ccccc1)c1ccccc1; OC(NC(=[OH+])c1ccccc1)c1ccccc1; 901
methyl: CC(NC(=O)c1ccccc1)c1ccccc1; CC(NC(=[OH+])c1ccccc1)c1ccccc1; 927
hydroxymethyl: O=C(NC(CO)c1ccccc1)c1ccccc1; OCC(NC(=[OH+])c1ccccc1)c1ccccc1; 928
methoxy: COC(NC(=O)c1ccccc1)c1ccccc1; COC(NC(=[OH+])c1ccccc1)c1ccccc1; 936